Distorted molecules: calculated positions (Å), relaxed positions (Å), forces (meV/Å, ±9) and work on the way back, half of force times distance (meV); atoms in the order of the SMILES, hydrogens last

**CO[C@H](CO)CSC**

atom x y z x0 y0 z0 Fx Fy Fz work
C1 -1.106 0.403 -1.965 -1.141 0.341 -2.001 -3600 -3209 -1797 195
O2 -1.487 -0.238 -0.733 -1.494 -0.254 -0.773 -7773 2434 -7895 166
C3 -0.575 -0.533 0.014 -0.377 -0.496 0.076 12020 990 3552 1318
C4 -0.894 -1.652 0.812 -0.796 -1.629 0.993 2637 1627 9053 967
O5 -1.967 -1.313 1.662 -1.982 -1.308 1.694 -2390 -208 -1058 0
C6 -0.086 0.809 0.737 -0.018 0.766 0.856 232 -9415 7548 659
S7 1.566 0.625 1.607 1.601 0.679 1.646 -1937 -140 1440 -10
C8 2.622 0.994 0.321 2.649 0.974 0.211 -2647 -2599 -4942 262
H9 -2.054 0.518 -2.597 -2.061 0.509 -2.554 952 237 1310 24
H10 -0.690 1.333 -1.826 -0.637 1.300 -1.859 1428 1748 268 5
H11 -0.612 -0.360 -2.597 -0.488 -0.317 -2.580 811 761 647 72
H12 0.487 -0.819 -0.430 0.475 -0.826 -0.530 -1736 -87 -431 32
H13 -0.983 -2.535 0.361 -0.929 -2.536 0.398 -521 -3463 -2104 -51
H14 -0.131 -1.772 1.829 -0.023 -1.806 1.737 -811 1 -3638 124
H15 -2.669 -1.150 1.012 -2.634 -1.069 1.028 -377 151 793 6
H16 0.010 1.538 0.182 -0.042 1.644 0.211 267 7249 -5412 299
H17 -0.728 0.827 1.612 -0.748 0.909 1.649 -421 1090 -210 45
H18 2.518 0.092 -0.515 2.568 0.175 -0.522 374 2283 1704 98
H19 2.393 1.908 -0.192 2.400 1.928 -0.251 -178 554 -181 10
H20 3.591 0.991 0.558 3.674 1.015 0.571 3670 -4 1353 161

Sum of the work: 4383 meV. Energy above the relaxed shape: 4167 meV

**C#C/C=C/C=C\C=C/c1ccc([N+](=O)[O-])cc1**

atom x y z x0 y0 z0 Fx Fy Fz work
C1 6.260 -2.151 2.661 6.260 -2.151 2.661 -20 4 -23 0
C2 5.460 -1.948 1.778 5.460 -1.948 1.778 3 -1 4 0
C3 4.539 -1.719 0.721 4.539 -1.719 0.721 17 -6 26 0
C4 3.265 -1.326 0.923 3.265 -1.326 0.923 1 -13 -52 0
C5 2.349 -1.099 -0.170 2.349 -1.099 -0.170 -32 32 -256 0
C6 1.054 -0.718 -0.060 1.054 -0.718 -0.060 381 -344 1996 0
C7 0.399 -0.580 1.295 0.341 -0.537 1.187 -5532 3615 -8534 699
C8 -0.903 -0.037 1.328 -0.903 -0.037 1.328 2330 -1174 1120 0
C9 -1.758 0.531 0.278 -1.758 0.531 0.278 364 -134 -50 0
C10 -3.138 0.297 0.327 -3.138 0.297 0.327 -22 -28 55 0
C11 -3.989 0.814 -0.636 -3.989 0.814 -0.636 69 5 10 0
C12 -3.444 1.587 -1.651 -3.444 1.587 -1.651 -23 -7 12 0
N13 -4.336 2.143 -2.672 -4.336 2.143 -2.672 25 24 -30 0
O14 -5.531 1.909 -2.570 -5.531 1.909 -2.570 -22 -12 6 0
O15 -3.830 2.808 -3.565 -3.830 2.808 -3.565 1 -4 5 0
C16 -2.088 1.865 -1.720 -2.088 1.865 -1.720 -19 0 20 0
C17 -1.251 1.336 -0.749 -1.251 1.336 -0.749 60 23 -17 0
H18 6.957 -2.329 3.442 6.957 -2.329 3.442 12 -1 13 0
H19 4.899 -1.874 -0.289 4.899 -1.874 -0.289 -5 2 1 0
H20 2.929 -1.169 1.939 2.929 -1.169 1.939 6 0 14 0
H21 2.752 -1.245 -1.165 2.752 -1.245 -1.165 55 7 -16 0
H22 0.497 -0.575 -0.976 0.497 -0.575 -0.976 -221 50 281 0
H23 0.826 -0.889 2.088 0.826 -0.889 2.088 2852 -2110 5430 0
H24 -1.346 -0.069 2.317 -1.346 -0.069 2.317 -253 81 4 0
H25 -3.544 -0.307 1.128 -3.544 -0.307 1.128 5 2 -6 0
H26 -5.051 0.633 -0.614 -5.051 0.633 -0.614 -14 -5 3 0
H27 -1.712 2.492 -2.513 -1.712 2.492 -2.513 9 8 -7 0
H28 -0.198 1.576 -0.767 -0.198 1.576 -0.767 -26 -14 -8 0

Sum of the work: 699 meV. Energy above the relaxed shape: 648 meV